Calculated positions (Å), relaxed molecules. Atoms in the order of the SMILES, hydrogens last

## COC/C(O)=C\C(=O)C[N+](=O)[O-]

Bonds of each atom but hydrogen, with their lengths:
C1: O2 1.413, H13 1.092, H14 1.093, H15 1.084
O2: C1 1.413, C3 1.411
C3: O2 1.411, C4 1.505, H16 1.094, H17 1.093
C4: C3 1.505, O5 1.331, C6 1.354
O5: C4 1.331, H18 0.970
C6: C4 1.354, C7 1.441, H19 1.079
C7: C6 1.441, O8 1.223, C9 1.530
O8: C7 1.223
C9: C7 1.530, N10 1.484, H20 1.086, H21 1.084
N10: C9 1.484, O11 1.223, O12 1.222
O11: N10 1.223
O12: N10 1.222

atom x y z
C1 3.314 1.546 1.083
O2 2.336 0.563 1.355
C3 1.268 0.607 0.434
C4 0.280 -0.448 0.853
O5 0.597 -1.126 1.954
C6 -0.872 -0.735 0.203
C7 -1.258 -0.014 -0.984
O8 -0.629 0.908 -1.483
C9 -2.568 -0.376 -1.687
N10 -3.149 -1.658 -1.216
O11 -3.974 -1.606 -0.315
O12 -2.726 -2.682 -1.731
H13 2.878 2.546 1.137
H14 3.743 1.397 0.089
H15 4.090 1.445 1.833
H16 0.787 1.590 0.431
H17 1.611 0.418 -0.586
H18 1.450 -0.781 2.262
H19 -1.500 -1.516 0.604
H20 -3.300 0.401 -1.490
H21 -2.372 -0.477 -2.748

## CC(=O)C[C@H]1[C@H]2[C@@H]1[C@@H]2[Si](C)(C)C

Bonds of each atom but hydrogen, with their lengths:
C1: C2 1.508, H13 1.090, H14 1.084, H15 1.091
C2: C1 1.508, O3 1.212, C4 1.514
O3: C2 1.212
C4: C2 1.514, C5 1.513, H16 1.093, H17 1.090
C5: C4 1.513, C6 1.493, C7 1.497, H18 1.088
C6: C5 1.493, C7 1.490, C8 1.503, H19 1.076
C7: C5 1.497, C6 1.490, C8 1.502, H20 1.077
C8: C6 1.503, C7 1.502, Si9 1.869, H21 1.093
Si9: C8 1.869, C10 1.868, C11 1.866, C12 1.869
C10: Si9 1.868, H22 1.089, H23 1.092, H24 1.091
C11: Si9 1.866, H25 1.090, H26 1.091, H27 1.091
C12: Si9 1.869, H28 1.091, H29 1.090, H30 1.091

atom x y z
C1 -4.444 -0.923 0.297
C2 -3.708 0.299 0.786
O3 -3.812 0.691 1.928
C4 -2.812 1.005 -0.209
C5 -1.651 0.128 -0.624
C6 -0.319 0.766 -0.845
C7 -0.545 -0.075 0.364
C8 0.564 -0.422 -0.587
Si9 2.345 -0.167 -0.081
C10 3.383 0.035 -1.621
C11 2.923 -1.659 0.880
C12 2.463 1.366 0.981
H13 -3.732 -1.679 -0.033
H14 -5.062 -1.323 1.093
H15 -5.064 -0.664 -0.563
H16 -3.397 1.279 -1.091
H17 -2.445 1.915 0.265
H18 -1.903 -0.717 -1.262
H19 -0.075 1.814 -0.868
H20 -0.504 0.242 1.392
H21 0.373 -1.288 -1.226
H22 3.298 -0.838 -2.267
H23 3.064 0.907 -2.195
H24 4.437 0.164 -1.371
H25 2.335 -1.793 1.788
H26 2.828 -2.569 0.285
H27 3.970 -1.559 1.169
H28 1.863 1.273 1.887
H29 2.125 2.254 0.446
H30 3.497 1.537 1.285

## CC(=O)C[C@H]1CC[C@@H]1Cl

Bonds of each atom but hydrogen, with their lengths:
C1: C2 1.506, H10 1.086, H11 1.089, H12 1.090
C2: C1 1.506, O3 1.212, C4 1.516
O3: C2 1.212
C4: C2 1.516, C5 1.506, H13 1.095, H14 1.095
C5: C4 1.506, C6 1.545, C8 1.532, H15 1.090
C6: C5 1.545, C7 1.547, H16 1.086, H17 1.091
C7: C6 1.547, C8 1.532, H18 1.089, H19 1.086
C8: C5 1.532, C7 1.532, Cl9 1.778, H20 1.089
Cl9: C8 1.778

atom x y z
C1 -2.937 -0.882 -1.061
C2 -1.891 -0.115 -0.296
O3 -2.176 0.613 0.630
C4 -0.456 -0.296 -0.749
C5 0.524 0.519 0.054
C6 0.850 0.139 1.516
C7 2.311 0.575 1.254
C8 2.020 0.352 -0.233
Cl9 2.768 1.434 -1.429
H10 -3.914 -0.719 -0.616
H11 -2.701 -1.945 -1.065
H12 -2.947 -0.551 -2.099
H13 -0.399 -0.037 -1.811
H14 -0.215 -1.362 -0.688
H15 0.269 1.578 0.013
H16 0.293 0.655 2.292
H17 0.776 -0.938 1.671
H18 2.447 1.636 1.459
H19 3.123 0.006 1.698
H20 2.258 -0.665 -0.541

## O=P(O)(O)CCCCF

Bonds of each atom but hydrogen, with their lengths:
O1: P2 1.465
P2: O1 1.465, O3 1.584, O4 1.585, C5 1.800
O3: P2 1.584, H10 0.969
O4: P2 1.585, H11 0.961
C5: P2 1.800, C6 1.534, H12 1.091, H13 1.091
C6: C5 1.534, C7 1.528, H14 1.091, H15 1.090
C7: C6 1.528, C8 1.510, H16 1.091, H17 1.093
C8: C7 1.510, F9 1.412, H18 1.087, H19 1.088
F9: C8 1.412

atom x y z
O1 -1.298 -1.736 -0.829
P2 0.151 -1.548 -0.729
O3 0.778 -1.911 0.680
O4 1.004 -2.461 -1.704
C5 0.762 0.097 -1.129
C6 0.851 1.102 0.026
C7 -0.461 1.688 0.546
C8 -1.401 0.708 1.207
F9 -0.699 -0.036 2.181
H10 0.281 -1.499 1.402
H11 0.518 -3.256 -1.938
H12 1.763 -0.055 -1.536
H13 0.138 0.477 -1.939
H14 1.462 1.937 -0.320
H15 1.399 0.651 0.853
H16 -0.216 2.477 1.259
H17 -1.012 2.158 -0.272
H18 -1.816 -0.013 0.508
H19 -2.203 1.221 1.733